Reaction enthalpies from bond strengths, calculated (gas phase, 298.15 K, bond dissociation enthalpies in kJ/mol, from a machine-learned potential, ±2 kJ/mol)

CC(C)C=CCN + C (methane) -> CCN (ethylamine) + C=CC(C)C; broken C-C in CC(C)C=CCN 391.1, C-H in C (methane) 438.0; formed C-C in CCN (ethylamine) 345.1, C-H in C=CC(C)C 464.3; ΔH 829.1 - 809.4 = 19.7 kJ/mol

CCc1cnccc1C(=O)OC + Br (hydrogen bromide) -> CBr (bromomethane) + COC(=O)c1ccncc1C; broken C-C in CCc1cnccc1C(=O)OC 324.0, Br-H in Br (hydrogen bromide) 364.7; formed C-Br in CBr (bromomethane) 293.5, C-H in COC(=O)c1ccncc1C 375.9; ΔH 688.7 - 669.4 = 19.3 kJ/mol